Geometry (computed, isolated molecules, Å, at the energy minimum):

25
C7H14N2O2
O -1.3449 -1.5679 -0.1258
C 0.9392 0.3054 -0.2461
N 0.2967 1.4459 -0.9014
O 3.0633 -0.0882 0.7987
H 0.7618 -0.9581 1.4911
H 2.3910 1.9343 -1.5131
H 0.2780 0.7026 1.7608
C 0.2395 -0.1180 1.0388
H 0.8836 -0.5285 -0.9535
H -1.1243 0.3458 -1.9365
H 3.9555 1.6483 -0.7787
H -2.9110 0.4272 -0.2409
H -1.2701 -3.5807 -0.2109
H 0.3262 2.2349 -0.2614
N 2.9628 1.5096 -0.8051
H -1.7441 -0.6749 1.6802
H -1.4984 -2.9303 1.4264
C -1.2211 -0.4501 0.7425
H 0.0986 -2.8573 0.6506
C 2.4242 0.5504 -0.0174
H -1.5585 2.0261 -1.6508
C -1.1073 1.1452 -1.1957
C -1.8971 0.7156 0.0376
H -1.9663 1.5532 0.7366
C -0.9772 -2.7905 0.4744

Structure: CO[C@@H]1CCN[C@@H](C(N)=O)C1